Geometry and vibrations, calculated (isolated molecules, Å, at the energy minimum)

c1cnnc(CNc2cc3ocnc3nn2)c1, C10H8N6O

Frequencies (harmonic, cm-1): 24, 37, 55, 106, 163, 183, 250, 272, 316, 362, 377, 395, 454, 464, 496, 520, 594, 624, 638, 650, 689, 704, 768, 777, 795, 807, 823, 858, 868, 891, 912, 953, 964, 993, 1012, 1039, 1065, 1070, 1089, 1111, 1159, 1176, 1181, 1198, 1228, 1254, 1282, 1332, 1368, 1384, 1399, 1433, 1460, 1474, 1478, 1534, 1578, 1603, 1622, 1627, 1688, 3090, 3150, 3193, 3207, 3215, 3220, 3281, 3604
Zero-point energy: 115.2 kcal/mol
Entropy at 298.15 K (vibrations below 60 cm^-1 counted as 60): 469.6 J/(mol K)
Rotational constants (GHz): 1.090, 0.265, 0.251

25
C10H8N6O
N -1.5127 -2.9694 -1.6815
C -1.6752 -2.9085 0.7140
C 0.2606 -2.1806 -0.4297
H -0.9360 5.6073 1.0579
N -0.4845 3.7297 1.9240
N 1.6310 -0.2323 -1.0497
H 0.9614 2.2004 -1.9857
N 0.8342 0.5172 0.9816
H 1.4212 -0.1988 -2.0343
H -2.2666 -3.0919 1.5988
C 0.7724 2.0182 -0.9386
C 0.2538 2.9303 -0.0740
C 1.0548 0.7815 -0.3156
C 0.0538 2.6117 1.2759
C -0.5706 4.5980 0.9884
C -0.4063 -2.3797 0.7799
O -0.1471 4.2126 -0.2680
H 2.2521 -2.1888 -1.1744
H 2.1023 -1.5596 0.4751
C -2.1823 -3.1890 -0.5530
N 0.3324 1.4425 1.8052
H -3.1715 -3.6043 -0.6855
C 1.6424 -1.5826 -0.5084
H 0.0631 -2.1001 1.7112
N -0.2829 -2.4638 -1.6135

CS[C@@H](O)[C@@H](C)O, C4H10O2S

Frequencies (harmonic, cm-1): 74, 104, 134, 167, 220, 257, 285, 316, 391, 427, 461, 532, 701, 741, 771, 849, 950, 982, 988, 1026, 1075, 1109, 1168, 1250, 1267, 1302, 1353, 1372, 1398, 1430, 1454, 1474, 1494, 1496, 1506, 3028, 3054, 3054, 3084, 3135, 3145, 3145, 3163, 3748, 3786
Zero-point energy: 89.9 kcal/mol
Entropy at 298.15 K (vibrations below 60 cm^-1 counted as 60): 388.6 J/(mol K)
Rotational constants (GHz): 4.075, 1.330, 1.214

17
C4H10O2S
H 2.3701 1.2715 -1.2877
H -1.0075 -1.2970 2.2852
C -1.1716 -0.4791 0.3087
O -1.9634 0.5287 -0.3137
C -1.5632 -0.5169 1.7672
H -1.7680 0.5150 -1.2565
H -0.1935 1.7100 0.2159
H 2.7096 0.2359 -2.6921
H -1.3470 0.4389 2.2398
H -2.6270 -0.7231 1.8590
S 0.7037 -0.4176 -1.6345
H 0.9408 -0.7695 0.7306
C 0.3053 -0.1250 0.1245
C 2.3746 0.2515 -1.6585
O 0.5594 1.1908 0.5257
H -1.3613 -1.4506 -0.1576
H 3.0390 -0.3634 -1.0559

O=C(COC(F)(F)F)N(c1cccnn1)C(F)F, C8H6F5N3O2

Frequencies (harmonic, cm-1): 26, 29, 40, 47, 63, 83, 89, 128, 170, 212, 248, 284, 342, 364, 387, 416, 440, 483, 489, 540, 572, 596, 626, 628, 641, 662, 680, 717, 764, 796, 840, 867, 962, 991, 1015, 1027, 1042, 1065, 1091, 1109, 1112, 1150, 1165, 1185, 1201, 1226, 1236, 1308, 1322, 1333, 1367, 1397, 1401, 1428, 1437, 1485, 1489, 1606, 1626, 1773, 3106, 3174, 3193, 3201, 3216, 3236
Zero-point energy: 97.1 kcal/mol
Entropy at 298.15 K (vibrations below 60 cm^-1 counted as 60): 536.1 J/(mol K)
Rotational constants (GHz): 0.533, 0.384, 0.296

24
C8H6F5N3O2
H -2.1563 -3.6651 0.1036
C -0.6209 1.5751 -2.1278
H -1.1231 2.9494 -0.0894
F 0.6902 1.7785 -1.9510
C -1.0559 1.8910 0.1488
F 3.0077 -0.1756 0.4780
F 2.1321 -0.6356 2.4001
C -0.2296 -2.8370 -0.4349
N -1.8841 -1.8599 1.0021
C 0.2701 1.6939 0.8697
H 1.5372 -1.6310 -0.7350
O 0.8028 2.6384 1.4033
H -1.8666 1.6052 0.8106
C 0.0844 -0.7502 0.5962
O -1.2146 1.0908 -1.0251
F -0.7817 0.6955 -3.0973
F -1.1403 2.7395 -2.5193
C 0.5797 -1.7419 -0.2512
N 0.8358 0.4245 0.8617
C -1.4640 -2.8432 0.2151
N -1.0872 -0.8138 1.2108
C 2.1399 0.2860 1.4148
H 0.0616 -3.6563 -1.0748
H 2.4825 1.2419 1.7909

C[S@@](=O)CN(C=O)CC(N)=O, C5H10N2O3S

Frequencies (harmonic, cm-1): 27, 68, 82, 108, 168, 176, 216, 246, 271, 291, 329, 358, 382, 418, 468, 507, 553, 623, 662, 707, 742, 795, 885, 908, 920, 962, 981, 1001, 1045, 1080, 1148, 1186, 1221, 1314, 1318, 1345, 1353, 1396, 1431, 1433, 1444, 1456, 1474, 1495, 1652, 1744, 1764, 3030, 3051, 3062, 3076, 3132, 3141, 3159, 3165, 3424, 3685
Zero-point energy: 103.0 kcal/mol
Entropy at 298.15 K (vibrations below 60 cm^-1 counted as 60): 454.1 J/(mol K)
Rotational constants (GHz): 1.251, 0.816, 0.613

21
C5H10N2O3S
O -1.1067 -1.4155 -2.0314
H -2.7168 0.5135 -0.9270
O 1.8199 -2.2047 1.4808
H -0.5384 0.8233 -2.3022
H 0.3470 -2.3160 -0.9244
N 0.6637 -0.3719 2.1623
C -0.1303 -1.4055 -1.3092
H 2.0277 0.6513 0.1561
C 1.4025 -1.0767 1.2844
H -1.7977 -0.1087 0.4759
C 0.0580 0.9914 -1.4056
H 0.3383 0.5634 1.9389
H 0.9116 1.6293 -1.6311
H 0.4366 -0.8050 3.0387
C -2.2453 0.7714 0.0190
H -2.9577 1.2320 0.6980
S -0.9656 1.9857 -0.2688
H 2.4683 -0.9227 -0.5421
C 1.6837 -0.3620 -0.0376
O -0.1896 2.0949 1.0047
N 0.4911 -0.2675 -0.8792

COC/C(C)=C/CF, C6H11FO

Frequencies (harmonic, cm-1): 41, 68, 96, 112, 149, 197, 264, 287, 358, 425, 472, 495, 623, 788, 882, 950, 989, 1001, 1036, 1056, 1067, 1143, 1148, 1187, 1224, 1238, 1284, 1309, 1365, 1393, 1422, 1433, 1477, 1484, 1494, 1495, 1501, 1517, 1519, 1734, 2998, 3006, 3042, 3057, 3058, 3084, 3101, 3124, 3143, 3149, 3153
Zero-point energy: 102.4 kcal/mol
Entropy at 298.15 K (vibrations below 60 cm^-1 counted as 60): 409.3 J/(mol K)
Rotational constants (GHz): 4.087, 0.910, 0.853

19
C6H11FO
C -0.3845 -1.4977 0.1443
H -2.5803 -0.9476 -2.2004
C 1.3405 0.2508 0.0522
H -0.3393 1.6234 1.6856
C 0.1462 -0.1367 0.5124
C 2.0341 1.5375 0.3314
H 0.3334 -2.0185 -0.4987
C -1.5926 -0.8539 -1.7590
H -0.8627 -1.3655 -2.3940
H 2.1416 2.1337 -0.5756
H -1.3205 0.2036 -1.7031
H -0.5340 -2.0883 1.0489
H 1.8911 -0.4252 -0.5933
F 3.3239 1.2724 0.7896
C -0.7634 0.6690 1.3888
O -1.6535 -1.4477 -0.4809
H -1.7054 0.8552 0.8726
H 1.5342 2.1327 1.0908
H -1.0088 0.1027 2.2885

COC/C(C)=C\CF, C6H11FO

Frequencies (harmonic, cm-1): 16, 51, 110, 139, 185, 186, 264, 286, 387, 406, 449, 503, 624, 787, 880, 946, 982, 995, 1029, 1062, 1082, 1127, 1154, 1185, 1219, 1238, 1285, 1323, 1359, 1402, 1417, 1419, 1478, 1483, 1496, 1499, 1503, 1518, 1524, 1731, 3000, 3032, 3035, 3063, 3065, 3087, 3102, 3132, 3136, 3146, 3152
Zero-point energy: 102.5 kcal/mol
Entropy at 298.15 K (vibrations below 60 cm^-1 counted as 60): 405.9 J/(mol K)
Rotational constants (GHz): 2.600, 1.286, 1.012

19
C6H11FO
O 1.6757 1.0704 0.3204
H 0.6708 -2.6171 -0.5553
H 2.0938 2.1708 -1.3191
C 1.2244 1.7204 -0.8502
H 0.7562 1.0211 -1.5473
H 1.0406 0.1483 1.9828
H -1.4772 -1.7953 -0.6103
F -2.8225 0.4375 -1.1632
H 1.9502 -1.3907 -0.4759
H 1.4542 -2.2250 0.9829
C 1.0881 -1.8098 0.0419
H -0.1639 1.2046 1.2379
H -3.1411 -0.3646 0.6426
C -2.3163 0.0842 0.0889
C 0.0696 -0.7407 0.3051
C 0.6118 0.4636 1.0308
H -2.0142 1.0018 0.5856
H 0.5000 2.5038 -0.6058
C -1.2003 -0.8833 -0.0918